## Calculated bonds broken and formed (isolated molecules, 298.15 K, bond dissociation enthalpies in kcal/mol, ±0.5 kcal/mol)

Sc1ccnc(Cl)c1 + hydrogen ([H][H]) -> hydrogen chloride (Cl) + Sc1ccncc1; broken Cl-C in Sc1ccnc(Cl)c1 92.7, H-H in hydrogen ([H][H]) 104.1; formed Cl-H in hydrogen chloride (Cl) 103.0, C-H in Sc1ccncc1 107.3; ΔH 196.8 - 210.3 = -13.5 kcal/mol

CCOc1cn[nH]c1 + hydrogen chloride (Cl) -> Clc1cn[nH]c1 + ethanol (CCO); broken C-O in CCOc1cn[nH]c1 104.3, Cl-H in hydrogen chloride (Cl) 103.0; formed C-Cl in Clc1cn[nH]c1 101.0, O-H in ethanol (CCO) 104.8; ΔH 207.3 - 205.8 = 1.5 kcal/mol